# Tautomers (calculated, gas phase, 298.15 K, from a machine-learned potential, ±0.7 kcal/mol)

tautomer A	tautomer B	ΔH (A to B) (kcal/mol)	ΔG (A to B) (kcal/mol)
CN(CS(C)(=O)=O)C(O)=Cc1ccccc1	CN(CS(C)(=O)=O)C(=O)Cc1ccccc1	-19.7	-20.3